# Computed bond lengths and angles (isolated molecules, atoms numbered as in the SMILES, hydrogens last)

## O=C1N[C@H](c2cccs2)[C@@H]1CO

| bond | length (Å) |
| --- | --- |
| O1=C2 | 1.200 |
| C2-N3 | 1.375 |
| N3-C4 | 1.463 |
| C4-C5 | 1.492 |
| C5:C6 | 1.370 |
| C6:C7 | 1.422 |
| C7:C8 | 1.366 |
| C8:S9 | 1.712 |
| C4-C10 | 1.568 |
| C10-C11 | 1.514 |
| C11-O12 | 1.416 |
| C10-C2 | 1.536 |
| S9:C5 | 1.720 |

| angle | value (degrees) |
| --- | --- |
| O1-C2-N3 | 132.6 |
| O1-C2-C10 | 135.8 |
| N3-C2-C10 | 91.6 |
| C2-N3-C4 | 95.7 |
| N3-C4-C5 | 115.3 |
| N3-C4-C10 | 87.1 |
| C5-C4-C10 | 118.9 |
| C4-C5-C6 | 127.4 |
| C4-C5-S9 | 121.5 |
| C6-C5-S9 | 111.0 |
| C5-C6-C7 | 112.8 |
| C6-C7-C8 | 112.2 |
| C7-C8-S9 | 111.9 |
| C8-S9-C5 | 92.1 |

## CC(C)(C)C[C@H](C=O)CN

| bond | length (Å) |
| --- | --- |
| C1-C2 | 1.528 |
| C2-C3 | 1.527 |
| C2-C4 | 1.527 |
| C2-C5 | 1.537 |
| C5-C6 | 1.540 |
| C6-C7 | 1.506 |
| C7=O8 | 1.208 |
| C6-C9 | 1.521 |
| C9-N10 | 1.459 |

| angle | value (degrees) |
| --- | --- |
| C1-C2-C3 | 109.0 |
| C1-C2-C4 | 108.8 |
| C1-C2-C5 | 107.8 |
| C3-C2-C4 | 109.5 |
| C3-C2-C5 | 111.3 |
| C4-C2-C5 | 110.2 |
| C2-C5-C6 | 116.2 |
| C5-C6-C7 | 108.9 |
| C5-C6-C9 | 113.0 |
| C7-C6-C9 | 111.3 |
| C6-C7-O8 | 125.1 |
| C6-C9-N10 | 110.6 |

## CO[C@@H]1CC[C@@H](C(F)(F)F)CC1

| bond | length (Å) |
| --- | --- |
| C1-O2 | 1.410 |
| O2-C3 | 1.415 |
| C3-C4 | 1.524 |
| C4-C5 | 1.526 |
| C5-C6 | 1.527 |
| C6-C7 | 1.508 |
| C7-F8 | 1.340 |
| C7-F9 | 1.341 |
| C7-F10 | 1.341 |
| C6-C11 | 1.527 |
| C11-C12 | 1.524 |
| C12-C3 | 1.516 |

| angle | value (degrees) |
| --- | --- |
| C1-O2-C3 | 113.5 |
| O2-C3-C4 | 112.3 |
| O2-C3-C12 | 106.9 |
| C4-C3-C12 | 110.5 |
| C3-C4-C5 | 111.1 |
| C4-C5-C6 | 110.5 |
| C5-C6-C7 | 111.1 |
| C5-C6-C11 | 110.8 |
| C7-C6-C11 | 111.2 |
| C6-C7-F8 | 111.8 |
| C6-C7-F9 | 111.8 |
| C6-C7-F10 | 112.3 |
| F8-C7-F9 | 106.8 |
| F8-C7-F10 | 106.9 |

## COC(=O)c1cccc(C(=O)O)c1[N+](=O)[O-]

| bond | length (Å) |
| --- | --- |
| C1-O2 | 1.435 |
| O2-C3 | 1.331 |
| C3=O4 | 1.204 |
| C3-C5 | 1.495 |
| C5:C6 | 1.393 |
| C6:C7 | 1.387 |
| C7:C8 | 1.387 |
| C8:C9 | 1.393 |
| C9-C10 | 1.492 |
| C10=O11 | 1.202 |
| C10-O12 | 1.339 |
| C9:C13 | 1.393 |
| C13-N14 | 1.470 |
| N14=O15 | 1.218 |
| N14-O16 | 1.218 |
| C13:C5 | 1.392 |

| angle | value (degrees) |
| --- | --- |
| C1-O2-C3 | 114.8 |
| O2-C3-O4 | 124.8 |
| O2-C3-C5 | 112.3 |
| O4-C3-C5 | 122.9 |
| C3-C5-C6 | 116.7 |
| C3-C5-C13 | 124.7 |
| C6-C5-C13 | 118.6 |
| C5-C6-C7 | 120.8 |
| C6-C7-C8 | 119.8 |
| C7-C8-C9 | 120.7 |
| C8-C9-C10 | 116.5 |
| C8-C9-C13 | 118.7 |
| C10-C9-C13 | 124.8 |
| C9-C10-O11 | 123.2 |

## O=C(CC1CCC1)OC[SiH3]

| bond | length (Å) |
| --- | --- |
| O1=C2 | 1.203 |
| C2-C3 | 1.505 |
| C3-C4 | 1.509 |
| C4-C5 | 1.544 |
| C5-C6 | 1.545 |
| C6-C7 | 1.545 |
| C2-O8 | 1.350 |
| O8-C9 | 1.442 |
| C9-Si10 | 1.879 |
| C7-C4 | 1.544 |

| angle | value (degrees) |
| --- | --- |
| O1-C2-C3 | 125.8 |
| O1-C2-O8 | 123.2 |
| C3-C2-O8 | 111.0 |
| C2-C3-C4 | 112.6 |
| C3-C4-C5 | 118.3 |
| C3-C4-C7 | 119.0 |
| C5-C4-C7 | 88.1 |
| C4-C5-C6 | 88.1 |
| C5-C6-C7 | 88.1 |
| C6-C7-C4 | 88.1 |
| C2-O8-C9 | 114.8 |
| O8-C9-Si10 | 107.5 |